Calculated positions (bohr), relaxed molecules. Atoms in the order of the SMILES, hydrogens last

# CS(=O)(=O)C/C=N\O

Double bonds: S2=O3, S2=O4, C6=N7

Angles: C1–S2–O3 108°, C1–S2–O4 108°, C1–S2–C5 104°, O3–S2–O4 120°, O3–S2–C5 107°, O4–S2–C5 107°, S2–C5–C6 112°, C5–C6–N7 126°, C6–N7–O8 112°

C6=N7 Z: C5 and O8 on the same side

atom x y z
C1 -0.481 1.932 -2.590
S2 -2.706 0.414 -0.626
O3 -4.457 2.268 0.280
O4 -3.600 -1.802 -1.901
C5 -0.877 -0.612 2.021
C6 1.026 -2.557 1.287
N7 3.383 -2.176 0.940
O8 4.031 0.365 1.311
H9 -1.548 2.578 -4.224
H10 0.960 0.584 -3.151
H11 0.332 3.520 -1.578
H12 -2.296 -1.407 3.284
H13 -0.020 1.043 2.881
H14 0.423 -4.482 0.966
H15 5.834 0.335 1.103

# Cc1ccc(/C=C\[C@@H]2CO2)cc1

Double bond: C6=C7
Aromatic bonds: C2:C3, C2:C12, C3:C4, C4:C5, C5:C11, C11:C12

Angles: C1–C2–C3 121°, C1–C2–C12 121°, C3–C2–C12 118°, C2–C3–C4 121°, C3–C4–C5 121°, C4–C5–C6 122°, C4–C5–C11 118°, C6–C5–C11 120°, C5–C6–C7 127°, C6–C7–C8 125°, C7–C8–C9 120°, C7–C8–O10 116°, C9–C8–O10 59°, C8–C9–O10 60°, C8–O10–C9 61°, C5–C11–C12 121°, C2–C12–C11 121°

C6=C7 Z: C5 and C8 on the same side

atom x y z
C1 -4.570 -5.984 -1.161
C2 -2.474 -4.070 -1.102
C3 -1.656 -3.029 1.176
C4 0.246 -1.222 1.241
C5 1.390 -0.387 -0.989
C6 3.426 1.511 -0.993
C7 3.529 3.629 0.392
C8 1.519 4.551 2.083
C9 1.570 7.147 3.037
O10 2.274 5.100 4.644
C11 0.611 -1.471 -3.266
C12 -1.301 -3.269 -3.320
H13 -4.446 -7.168 -2.837
H14 -4.505 -7.201 0.497
H15 -6.410 -5.056 -1.181
H16 -2.500 -3.661 2.930
H17 0.890 -0.494 3.039
H18 4.977 1.144 -2.279
H19 5.186 4.822 0.247
H20 -0.299 3.628 1.945
H21 3.110 8.377 2.484
H22 -0.188 8.069 3.528
H23 1.505 -0.887 -5.010
H24 -1.877 -4.073 -5.110

# O=CCON=O

Double bonds: O1=C2, N5=O6

Angles: O1–C2–C3 122°, C2–C3–O4 110°, C3–O4–N5 110°, O4–N5–O6 111°

atom x y z
O1 -3.307 -0.066 -3.449
C2 -2.172 -0.577 -1.547
C3 0.054 0.964 -0.632
O4 0.508 0.501 1.974
N5 2.889 -0.787 2.267
O6 3.295 -1.207 4.389
H7 -2.666 -2.222 -0.363
H8 1.722 0.432 -1.727
H9 -0.322 2.965 -0.909

# C=CCC(OC)(OC)C(=O)O

Double bonds: C1=C2, C9=O10

Angles: C1–C2–C3 123°, C2–C3–C4 112°, C3–C4–O5 113°, C3–C4–O7 106°, C3–C4–C9 109°, O5–C4–O7 112°, O5–C4–C9 105°, O7–C4–C9 111°, C4–O5–C6 115°, C4–O7–C8 115°, C4–C9–O10 121°, C4–C9–O11 116°, O10–C9–O11 123°

atom x y z
C1 1.384 -5.747 -1.140
C2 0.083 -3.697 -1.801
C3 1.228 -1.115 -1.972
C4 0.396 0.601 0.188
O5 -2.261 0.725 0.484
C6 -3.605 1.649 -1.649
O7 1.430 2.968 -0.301
C8 1.180 4.739 1.704
C9 1.407 -0.487 2.713
O10 3.621 -0.797 3.058
O11 -0.335 -1.029 4.455
H12 3.379 -5.636 -0.707
H13 0.486 -7.575 -1.004
H14 -1.921 -3.862 -2.189
H15 3.279 -1.221 -1.872
H16 0.732 -0.178 -3.739
H17 -5.526 1.992 -1.015
H18 -3.629 0.259 -3.170
H19 -2.773 3.403 -2.331
H20 1.930 6.510 0.997
H21 -0.796 4.988 2.236
H22 2.273 4.144 3.348
H23 -1.963 -0.639 3.712

# C=C[C@@H](N/C=C/N(C)C)c1ccc(C#N)cc1

Double bonds: C1=C2, C5=C6
Triple bond: C14#N15
Aromatic bonds: C10:C11, C10:C17, C11:C12, C12:C13, C13:C16, C16:C17

Angles: C1–C2–C3 124°, C2–C3–N4 109°, C2–C3–C10 109°, N4–C3–C10 111°, C3–N4–C5 118°, N4–C5–C6 125°, C5–C6–N7 126°, C6–N7–C8 113°, C6–N7–C9 116°, C8–N7–C9 113°, C3–C10–C11 119°, C3–C10–C17 121°, C11–C10–C17 119°, C10–C11–C12 121°, C11–C12–C13 119°, C12–C13–C14 120°, C12–C13–C16 120°, C14–C13–C16 120°, C13–C14–N15 180°, C13–C16–C17 120°, C10–C17–C16 120°

C3 [C@@H]: H21, N4, C10 clockwise seen from C2
C5=C6 E: N4 and N7 on opposite sides

atom x y z
C1 0.831 7.217 -3.379
C2 1.680 4.850 -3.267
C3 0.302 2.745 -1.954
N4 -0.226 0.764 -3.773
C5 -1.996 -1.112 -3.098
C6 -2.990 -1.433 -0.786
N7 -4.768 -3.268 -0.095
C8 -4.187 -4.477 2.301
C9 -5.438 -5.059 -2.040
C10 1.911 1.774 0.216
C11 1.841 3.022 2.534
C12 3.336 2.224 4.532
C13 4.932 0.149 4.211
C14 6.473 -0.700 6.274
N15 7.713 -1.384 7.943
C16 5.019 -1.109 1.895
C17 3.510 -0.295 -0.089
H18 -0.945 7.745 -2.516
H19 1.893 8.681 -4.328
H20 3.465 4.335 -4.135
H21 -1.451 3.514 -1.144
H22 -0.616 1.505 -5.486
H23 -2.467 -2.371 -4.636
H24 -2.460 -0.207 0.762
H25 -2.549 -5.748 2.169
H26 -5.816 -5.563 2.933
H27 -3.774 -3.038 3.710
H28 -6.879 -6.329 -1.309
H29 -6.207 -4.067 -3.669
H30 -3.812 -6.195 -2.667
H31 0.603 4.632 2.776
H32 3.277 3.188 6.331
H33 6.253 -2.720 1.670
H34 3.529 -1.273 -1.882

# CS[C@@H]1N[C@@H]1C(F)F

Angles: C1–S2–C3 98°, S2–C3–N4 115°, S2–C3–C5 123°, N4–C3–C5 60°, C3–N4–C5 61°, C3–C5–N4 59°, C3–C5–C6 121°, N4–C5–C6 114°, C5–C6–F7 110°, C5–C6–F8 110°, F7–C6–F8 107°

atom x y z
C1 0.582 0.011 4.383
S2 1.269 -2.378 2.052
C3 -1.205 -1.637 -0.098
N4 -0.776 -2.450 -2.697
C5 -0.935 0.257 -2.145
C6 1.480 1.660 -2.525
F7 1.544 3.710 -0.965
F8 1.582 2.557 -4.928
H9 -1.306 -0.247 5.157
H10 0.770 1.890 3.573
H11 1.954 -0.223 5.894
H12 -3.092 -1.860 0.668
H13 -2.398 -3.089 -3.484
H14 -2.607 1.293 -2.710
H15 3.140 0.503 -2.174